Effects of one substituent (computed, gas phase, 298.15 K, from a machine-learned potential, ±0.5 kcal/mol)

**Bond dissociation enthalpy**

| substituent | molecule | product | bond dissociation enthalpy (kcal/mol) |
| --- | --- | --- | --- |
| benzyl | c1ccc(CC2CCCCN2)cc1 | [CH]1CCNC(Cc2ccccc2)C1 + [H] | 97.4 |
| methoxy | COC1CCCCN1 | COC1C[CH]CCN1 + [H] | 98.6 |
| methylthio | CSC1CCCCN1 | CSC1C[CH]CCN1 + [H] | 98.9 |
| amino | NC1CCCCN1 | NC1C[CH]CCN1 + [H] | 98.9 |
| aminomethyl | NCC1CCCCN1 | NCC1C[CH]CCN1 + [H] | 98.9 |
| isopropyl | CC(C)C1CCCCN1 | CC(C)C1C[CH]CCN1 + [H] | 99.0 |
| hydroxy | OC1CCCCN1 | OC1C[CH]CCN1 + [H] | 99.0 |
| vinyl | C=CC1CCCCN1 | C=CC1C[CH]CCN1 + [H] | 99.0 |
| methoxycarbonyl | COC(=O)C1CCCCN1 | COC(=O)C1C[CH]CCN1 + [H] | 99.0 |
| ethyl | CCC1CCCCN1 | CCC1C[CH]CCN1 + [H] | 99.0 |
| mercapto | SC1CCCCN1 | SC1C[CH]CCN1 + [H] | 99.0 |
| H | piperidine (C1CCNCC1) | [CH]1CCNCC1 + [H] | 99.1 |
| tert-butyl | CC(C)(C)C1CCCCN1 | CC(C)(C)C1C[CH]CCN1 + [H] | 99.1 |
| acetyl | CC(=O)C1CCCCN1 | CC(=O)C1C[CH]CCN1 + [H] | 99.2 |
| carbamoyl | NC(=O)C1CCCCN1 | NC(=O)C1C[CH]CCN1 + [H] | 99.2 |
| methylsulfonyl | CS(=O)(=O)C1CCCCN1 | CS(=O)(=O)C1C[CH]CCN1 + [H] | 99.3 |
| methyl | CC1CCCCN1 | CC1C[CH]CCN1 + [H] | 99.5 |
| ethynyl | C#CC1CCCCN1 | C#CC1C[CH]CCN1 + [H] | 99.5 |
| bromo | BrC1CCCCN1 | BrC1C[CH]CCN1 + [H] | 99.9 |
| trifluoromethyl | FC(F)(F)C1CCCCN1 | FC(F)(F)C1C[CH]CCN1 + [H] | 99.9 |

**Deprotonation enthalpy**

| substituent | molecule | product | deprotonation enthalpy (kcal/mol) |
| --- | --- | --- | --- |
| cyano | C=CCNCC#N | C=CC[N-]CC#N | 372.9 |
| carbamoyl | C=CCNCC(N)=O | C=CC[N-]CC(N)=O | 373.1 |
| trifluoromethyl | C=CCNCC(F)(F)F | C=CC[N-]CC(F)(F)F | 375.9 |
| formyl | C=CCNCC=O | C=CC[N-]CC=O | 376.2 |
| hydroxymethyl | C=CCNCCO | C=CC[N-]CCO | 376.6 |
| hydroxy | C=CCNCO | C=CC[N-]CO | 377.9 |
| acetyl | C=CCNCC(C)=O | C=CC[N-]CC(C)=O | 378.9 |
| methoxy | C=CCNCOC | C=CC[N-]COC | 379.4 |
| dimethylamino | C=CCNCN(C)C | C=CC[N-]CN(C)C | 382.4 |
| phenyl | C=CCNCc1ccccc1 | C=CC[N-]Cc1ccccc1 | 382.4 |
| benzyl | C=CCNCCc1ccccc1 | C=CC[N-]CCc1ccccc1 | 382.6 |
| ethynyl | C#CCNCC=C | C#CC[N-]CC=C | 382.8 |
| amino | C=CCNCN | C=CC[N-]CN | 382.8 |
| tert-butyl | C=CCNCC(C)(C)C | C=CC[N-]CC(C)(C)C | 383.3 |
| isopropyl | C=CCNCC(C)C | C=CC[N-]CC(C)C | 384.7 |
| vinyl | C=CCNCC=C | C=CC[N-]CC=C | 385.4 |
| cyclopropyl | C=CCNCC1CC1 | C=CC[N-]CC1CC1 | 385.8 |
| ethyl | C=CCNCCC | C=CC[N-]CCC | 386.7 |
| methyl | C=CCNCC | C=CC[N-]CC | 388.0 |
| H | C=CCNC | C=CC[N-]C | 389.3 |

**Proton affinity**

| substituent | molecule | product | proton affinity (kcal/mol) |
| --- | --- | --- | --- |
| nitro | C=Cc1cccnc1[N+](=O)[O-] | C=Cc1ccc[nH+]c1[N+](=O)[O-] | 211.7 |
| fluoro | C=Cc1cccnc1F | C=Cc1ccc[nH+]c1F | 214.1 |
| trifluoromethyl | C=Cc1cccnc1C(F)(F)F | C=Cc1ccc[nH+]c1C(F)(F)F | 216.3 |
| chloro | C=Cc1cccnc1Cl | C=Cc1ccc[nH+]c1Cl | 218.4 |
| methylsulfonyl | C=Cc1cccnc1S(C)(=O)=O | C=Cc1ccc[nH+]c1S(C)(=O)=O | 219.4 |
| hydroxy | C=Cc1cccnc1O | C=Cc1ccc[nH+]c1O | 221.0 |
| formyl | C=Cc1cccnc1C=O | C=Cc1ccc[nH+]c1C=O | 221.2 |
| methoxy | C=Cc1cccnc1OC | C=Cc1ccc[nH+]c1OC | 221.8 |
| carbamoyl | C=Cc1cccnc1C(N)=O | C=Cc1ccc[nH+]c1C(N)=O | 223.6 |
| acetyl | C=Cc1cccnc1C(C)=O | C=Cc1ccc[nH+]c1C(C)=O | 224.1 |
| ethynyl | C#Cc1ncccc1C=C | C#Cc1[nH+]cccc1C=C | 225.1 |
| acetoxy | C=Cc1cccnc1OC(C)=O | C=Cc1ccc[nH+]c1OC(C)=O | 226.3 |
| amino | C=Cc1cccnc1N | C=Cc1ccc[nH+]c1N | 227.8 |
| methoxycarbonyl | C=Cc1cccnc1C(=O)OC | C=Cc1ccc[nH+]c1C(=O)OC | 228.2 |
| methyl | C=Cc1cccnc1C | C=Cc1ccc[nH+]c1C | 228.5 |
| cyclopropyl | C=Cc1cccnc1C1CC1 | C=Cc1ccc[nH+]c1C1CC1 | 229.4 |
| ethyl | C=Cc1cccnc1CC | C=Cc1ccc[nH+]c1CC | 230.2 |
| isopropyl | C=Cc1cccnc1C(C)C | C=Cc1ccc[nH+]c1C(C)C | 230.7 |
| acetamido | C=Cc1cccnc1NC(C)=O | C=Cc1ccc[nH+]c1NC(C)=O | 234.7 |
| aminomethyl | C=Cc1cccnc1CN | C=Cc1ccc[nH+]c1CN | 236.4 |